Bond strengths of CSc1cc2ccc([N+](=O)[O-])cc2o1, computed (gas phase, 298.15 K, ±0.6 kcal/mol)

bond  radicals formed                                          bond dissociation enthalpy (kcal/mol)
C-H   CSc1[c]c2ccc([N+](=O)[O-])cc2o1 + [H] (hydrogen atom)    120.8
C-H   CSc1cc2ccc([N+](=O)[O-])[c]c2o1 + [H] (hydrogen atom)    118.0
C-H   CSc1cc2c[c]c([N+](=O)[O-])cc2o1 + [H] (hydrogen atom)    115.8
C-H   CSc1cc2[c]cc([N+](=O)[O-])cc2o1 + [H] (hydrogen atom)    114.2
C-H   [CH2]Sc1cc2ccc([N+](=O)[O-])cc2o1 + [H] (hydrogen atom)  95.9
C-S   C[S] + O=[N+]([O-])c1ccc2c[c]oc2c1                       94.3
C-N   CSc1cc2cc[c]cc2o1 + O=[N+][O-]                           74.2
C-S   [CH3] (methyl radical) + O=[N+]([O-])c1ccc2cc([S])oc2c1  62.9